**Computed reaction thermochemistry (isolated molecules, 298.15 K, ±0.5 kcal/mol)**

{"reaction": "OC1CCN(Br)C1 ⇌ BrN1CC=CC1 + water, O", "reaction_enthalpy_kcal_per_mol": 11.8, "gibbs_energy_of_reaction_kcal_per_mol": 0.5}
{"reaction": "OC1CCN(Br)C1 ⇌ O=C1CCN(Br)C1 + hydrogen, [H][H]", "reaction_enthalpy_kcal_per_mol": 14.7, "gibbs_energy_of_reaction_kcal_per_mol": 5.9}
{"reaction": "OC1CCN(Br)C1 ⇌ BrN1C=CCC1 + water, O", "reaction_enthalpy_kcal_per_mol": 8.1, "gibbs_energy_of_reaction_kcal_per_mol": -3.3}
{"reaction": "OC1CCN(Br)C1 + chlorine, ClCl ⇌ OC1CCN(Br)C1Cl + hydrogen chloride, Cl", "reaction_enthalpy_kcal_per_mol": -33.1, "gibbs_energy_of_reaction_kcal_per_mol": -32.3}
{"reaction": "OC1CCN(O)C1 + chlorine, ClCl ⇌ ON1CCC(O)(Cl)C1 + hydrogen chloride, Cl", "reaction_enthalpy_kcal_per_mol": -31.5, "gibbs_energy_of_reaction_kcal_per_mol": -31.2}
{"reaction": "OC1CCN(O)C1 ⇌ O=C1CCN(O)C1 + hydrogen, [H][H]", "reaction_enthalpy_kcal_per_mol": 14.8, "gibbs_energy_of_reaction_kcal_per_mol": 5.6}
{"reaction": "OC1CCN(O)C1 ⇌ ON1CC=CC1 + water, O", "reaction_enthalpy_kcal_per_mol": 12.4, "gibbs_energy_of_reaction_kcal_per_mol": 0.7}
{"reaction": "OC1CCN(O)C1 + chlorine, ClCl ⇌ OC1CC(Cl)N(O)C1 + hydrogen chloride, Cl", "reaction_enthalpy_kcal_per_mol": -31.7, "gibbs_energy_of_reaction_kcal_per_mol": -31.1}
{"reaction": "OC1CCN(S)C1 + chlorine, ClCl ⇌ OC1CC(Cl)N(S)C1 + hydrogen chloride, Cl", "reaction_enthalpy_kcal_per_mol": -33.0, "gibbs_energy_of_reaction_kcal_per_mol": -32.5}
{"reaction": "OC1CCN(S)C1 ⇌ SN1C=CCC1 + water, O", "reaction_enthalpy_kcal_per_mol": 7.5, "gibbs_energy_of_reaction_kcal_per_mol": -3.7}
{"reaction": "OC1CCN(S)C1 ⇌ SN1CC=CC1 + water, O", "reaction_enthalpy_kcal_per_mol": 11.3, "gibbs_energy_of_reaction_kcal_per_mol": -0.2}
{"reaction": "OC1CCN(S)C1 + chlorine, ClCl ⇌ OC1(Cl)CCN(S)C1 + hydrogen chloride, Cl", "reaction_enthalpy_kcal_per_mol": -31.2, "gibbs_energy_of_reaction_kcal_per_mol": -30.3}
{"reaction": "OC1CCNC1 ⇌ O=C1CCNC1 + hydrogen, [H][H]", "reaction_enthalpy_kcal_per_mol": 14.1, "gibbs_energy_of_reaction_kcal_per_mol": 5.3}
{"reaction": "OC1CCNC1 + chlorine, ClCl ⇌ OC1CCNC1Cl + hydrogen chloride, Cl", "reaction_enthalpy_kcal_per_mol": -36.7, "gibbs_energy_of_reaction_kcal_per_mol": -36.3}
{"reaction": "OC1CCNC1 ⇌ C1=CCNC1 + water, O", "reaction_enthalpy_kcal_per_mol": 11.1, "gibbs_energy_of_reaction_kcal_per_mol": -0.4}
{"reaction": "OC1CCNC1 + chlorine, ClCl ⇌ OC1CNCC1Cl + hydrogen chloride, Cl", "reaction_enthalpy_kcal_per_mol": -30.1, "gibbs_energy_of_reaction_kcal_per_mol": -29.6}
{"reaction": "OCC1CCN(Br)C1 + chlorine, ClCl ⇌ OCC1(Cl)CCN(Br)C1 + hydrogen chloride, Cl", "reaction_enthalpy_kcal_per_mol": -31.5, "gibbs_energy_of_reaction_kcal_per_mol": -31.0}
{"reaction": "OCC1CCN(Br)C1 ⇌ C=C1CCN(Br)C1 + water, O", "reaction_enthalpy_kcal_per_mol": 9.1, "gibbs_energy_of_reaction_kcal_per_mol": -2.6}
{"reaction": "OCC1CCN(Br)C1 + chlorine, ClCl ⇌ OCC1CC(Cl)N(Br)C1 + hydrogen chloride, Cl", "reaction_enthalpy_kcal_per_mol": -32.1, "gibbs_energy_of_reaction_kcal_per_mol": -31.5}
{"reaction": "OCC1CCN(Br)C1 ⇌ O=CC1CCN(Br)C1 + hydrogen, [H][H]", "reaction_enthalpy_kcal_per_mol": 19.3, "gibbs_energy_of_reaction_kcal_per_mol": 9.8}
{"reaction": "OCC1CCNC1 + chlorine, ClCl ⇌ OCC1(Cl)CCNC1 + hydrogen chloride, Cl", "reaction_enthalpy_kcal_per_mol": -31.9, "gibbs_energy_of_reaction_kcal_per_mol": -31.3}
{"reaction": "OCC1CCNC1 + methane, C ⇌ CC1CCNC1 + methanol, CO", "reaction_enthalpy_kcal_per_mol": 8.6, "gibbs_energy_of_reaction_kcal_per_mol": 5.6}
{"reaction": "OCC1CCNC1 + chlorine, ClCl ⇌ OC(Cl)C1CCNC1 + hydrogen chloride, Cl", "reaction_enthalpy_kcal_per_mol": -36.1, "gibbs_energy_of_reaction_kcal_per_mol": -35.3}
{"reaction": "OCC1CCNC1 ⇌ C=C1CCNC1 + water, O", "reaction_enthalpy_kcal_per_mol": 9.7, "gibbs_energy_of_reaction_kcal_per_mol": -2.3}
{"reaction": "OCN1CCC(O)C1 ⇌ O=CN1CCC(O)C1 + hydrogen, [H][H]", "reaction_enthalpy_kcal_per_mol": 2.0, "gibbs_energy_of_reaction_kcal_per_mol": -7.1}
{"reaction": "OCN1CCC(O)C1 ⇌ OCN1CC=CC1 + water, O", "reaction_enthalpy_kcal_per_mol": 11.7, "gibbs_energy_of_reaction_kcal_per_mol": -0.1}
{"reaction": "OCN1CCC(O)C1 + chlorine, ClCl ⇌ OCN1CC(O)C(Cl)C1 + hydrogen chloride, Cl", "reaction_enthalpy_kcal_per_mol": -30.0, "gibbs_energy_of_reaction_kcal_per_mol": -28.9}
{"reaction": "OCN1CCC(O)C1 ⇌ OCN1C=CCC1 + water, O", "reaction_enthalpy_kcal_per_mol": 8.1, "gibbs_energy_of_reaction_kcal_per_mol": -3.5}
{"reaction": "OCN1CCCC1 + chlorine, ClCl ⇌ OC(Cl)N1CCCC1 + hydrogen chloride, Cl", "reaction_enthalpy_kcal_per_mol": -35.5, "gibbs_energy_of_reaction_kcal_per_mol": -35.6}
{"reaction": "OCN1CCCC1 ⇌ O=CN1CCCC1 + hydrogen, [H][H]", "reaction_enthalpy_kcal_per_mol": 0.7, "gibbs_energy_of_reaction_kcal_per_mol": -8.0}
{"reaction": "OCN1CCCC1 + chlorine, ClCl ⇌ OCN1CCC(Cl)C1 + hydrogen chloride, Cl", "reaction_enthalpy_kcal_per_mol": -30.1, "gibbs_energy_of_reaction_kcal_per_mol": -29.7}